# Proton affinities, computed (gas phase, 298.15 K, machine-learned potential, ±0.4 kcal/mol)

## CCC(=NC)C(C)=O

ion formed	atom	proton affinity (kcal/mol)
CCC(=[NH+]C)C(C)=O	N	223.5

## CN1CCC(S)C1(C)O

ion formed	atom	proton affinity (kcal/mol)
C[NH+]1CCC(S)C1(C)O	N	227.6
CN1CCC([SH2+])C1(C)O	S	197.7

## OCC([SiH3])Br

ion formed	atom	proton affinity (kcal/mol)
[OH2+]CC([SiH3])Br	O	186.2

## COCCC(C)O

ion formed	atom	proton affinity (kcal/mol)
C[OH+]CCC(C)O	O	211.0

## C=NCC=O

ion formed	atom	proton affinity (kcal/mol)
C=[NH+]CC=O	N	213.5

## CC#CCOC=O

ion formed	atom	proton affinity (kcal/mol)
CC#CCOC=[OH+]	O	193.4
CC#CC[OH+]C=O	O	173.6